**Geometry and vibrations, computed (gas phase, Å, at the energy minimum)**

CC(=O)Nc1cccnc1OS(=O)(=O)O, C7H8N2O5S:

Harmonic vibrations (cm^-1): 34, 46, 62, 68, 93, 106, 186, 201, 241, 303, 313, 359, 402, 442, 471, 497, 537, 550, 566, 581, 586, 634, 643, 689, 750, 776, 810, 822, 856, 888, 920, 958, 974, 1006, 1021, 1060, 1090, 1143, 1210, 1248, 1261, 1268, 1316, 1352, 1366, 1408, 1452, 1479, 1488, 1497, 1509, 1566, 1632, 1659, 1770, 3057, 3132, 3155, 3172, 3208, 3224, 3257, 3626
Zero-point energy: 102.9 kcal/mol
Entropy at 298.15 K (vibrations below 60 cm^-1 counted as 60): 495.0 J/(mol K)
Rotational constants (GHz): 0.851, 0.391, 0.284

23
CC(=O)Nc1cccnc1OS(=O)(=O)O
H -3.104 -0.448 1.473
C -0.272 0.186 -1.956
S -1.605 0.098 2.757
H 3.622 -0.719 0.942
H 4.590 -0.440 -0.525
O -1.070 -0.440 3.939
O -2.945 -0.605 2.447
H 1.401 -0.289 0.887
H 3.994 0.927 0.419
C -1.007 -0.218 0.264
N -2.277 -0.159 -0.061
H 0.511 0.319 -2.683
C 3.760 -0.079 0.073
O -1.702 1.491 2.533
O -0.667 -0.503 1.572
H -1.901 0.452 -3.329
N 1.349 -0.141 -0.106
O 2.582 0.152 -1.999
C 0.063 -0.055 -0.627
H -3.644 0.142 -1.574
C -1.619 0.259 -2.306
C 2.533 -0.018 -0.799
C -2.591 0.088 -1.343

CC(=O)Nc1cccnc1O[N+](=O)[O-], C7H7N3O4:

Harmonic vibrations (cm^-1): 30, 32, 56, 65, 77, 109, 166, 211, 276, 320, 344, 422, 468, 489, 537, 563, 576, 614, 633, 658, 698, 748, 797, 811, 824, 852, 906, 962, 971, 1008, 1017, 1060, 1084, 1130, 1179, 1249, 1260, 1311, 1329, 1342, 1405, 1446, 1479, 1496, 1503, 1556, 1622, 1651, 1750, 1771, 3055, 3129, 3174, 3195, 3214, 3258, 3627
Zero-point energy: 93.7 kcal/mol
Entropy at 298.15 K (vibrations below 60 cm^-1 counted as 60): 478.8 J/(mol K)
Rotational constants (GHz): 0.882, 0.587, 0.380

21
CC(=O)Nc1cccnc1O[N+](=O)[O-]
H -2.559 -1.585 -2.441
C -2.486 -1.905 -1.402
O 1.982 -0.502 -0.788
C -2.054 -0.735 -0.555
N -0.693 -0.529 -0.549
C -0.564 1.532 0.823
C 0.007 0.491 0.090
O -2.837 -0.029 0.045
H -3.466 -2.229 -1.068
O 2.502 -1.469 1.197
H -0.129 3.284 1.978
N 2.212 1.375 0.526
C 0.282 2.470 1.400
H 2.334 3.078 1.672
N 2.668 -1.517 0.016
H -1.783 -2.734 -1.346
C 1.655 2.361 1.233
O 3.288 -2.270 -0.669
H -1.634 1.584 0.933
C 1.403 0.492 -0.006
H -0.127 -1.161 -1.089

CC(=O)Nc1cccnc1P(C)C, C9H13N2OP:

Harmonic vibrations (cm^-1): 27, 46, 62, 73, 108, 123, 191, 196, 208, 217, 232, 289, 311, 332, 419, 424, 470, 544, 553, 594, 651, 681, 700, 735, 736, 762, 825, 837, 857, 891, 918, 960, 970, 979, 1009, 1021, 1058, 1077, 1103, 1152, 1234, 1251, 1284, 1309, 1322, 1325, 1404, 1422, 1460, 1472, 1472, 1479, 1482, 1487, 1497, 1559, 1618, 1624, 1759, 3034, 3036, 3054, 3128, 3128, 3129, 3134, 3134, 3167, 3176, 3205, 3253, 3543
Zero-point energy: 131.4 kcal/mol
Entropy at 298.15 K (vibrations below 60 cm^-1 counted as 60): 499.5 J/(mol K)
Rotational constants (GHz): 0.944, 0.534, 0.375

26
CC(=O)Nc1cccnc1P(C)C
N -0.287 -0.237 -1.561
C -1.730 -0.637 2.285
O -1.958 -1.007 -2.917
H -0.210 0.885 -4.238
N -0.517 -0.127 2.081
P 1.618 0.711 0.607
C -0.839 -0.402 -0.285
H -3.529 -1.462 1.455
C 0.016 -0.142 -3.951
H 3.530 0.067 1.933
H -2.715 -1.248 -0.898
C -0.852 -0.521 -2.777
C 1.421 2.215 1.633
C 2.535 -0.351 1.783
C -0.071 -0.007 0.827
H -2.051 -0.715 3.315
H 0.781 2.931 1.119
H 2.643 -1.352 1.369
H 1.078 -0.210 -3.724
H 0.640 0.164 -1.566
H 0.981 1.960 2.596
H -0.227 -0.792 -4.785
C -2.552 -1.052 1.245
H 2.399 2.672 1.780
H 2.007 -0.406 2.734
C -2.110 -0.938 -0.063

CC(=O)Nc1cccnc1S, C7H8N2OS:

Harmonic vibrations (cm^-1): 25, 40, 79, 130, 166, 215, 240, 297, 333, 398, 445, 456, 522, 551, 556, 627, 652, 738, 755, 814, 855, 901, 958, 968, 997, 1023, 1058, 1080, 1114, 1156, 1232, 1258, 1295, 1326, 1407, 1427, 1478, 1489, 1499, 1558, 1623, 1627, 1764, 2724, 3058, 3138, 3159, 3187, 3213, 3252, 3606
Zero-point energy: 89.3 kcal/mol
Entropy at 298.15 K (vibrations below 60 cm^-1 counted as 60): 433.9 J/(mol K)
Rotational constants (GHz): 1.426, 0.755, 0.498

19
CC(=O)Nc1cccnc1S
C 0.361 0.189 0.063
H -3.366 -1.772 -1.523
S 1.386 -1.654 1.816
O -2.303 0.560 -1.009
H -0.409 1.697 -1.245
C 2.542 1.797 0.408
H -0.473 -1.680 0.219
H -3.564 -1.598 0.217
N 2.505 0.635 1.068
C -2.832 -1.728 -0.578
C 1.439 -0.135 0.906
H 1.585 3.176 -0.925
C 0.408 1.408 -0.605
H -2.297 -2.661 -0.416
C 1.518 2.224 -0.420
N -0.677 -0.741 -0.078
H 3.426 2.399 0.563
C -1.931 -0.518 -0.595
H 2.682 -1.599 2.134

CC(=O)Nc1cccnc1S(C)(=O)=O, C8H10N2O3S:

Harmonic vibrations (cm^-1): 22, 31, 64, 77, 108, 140, 192, 218, 233, 249, 297, 326, 354, 370, 407, 488, 511, 545, 555, 559, 600, 653, 724, 732, 764, 794, 827, 862, 959, 970, 977, 983, 1013, 1021, 1061, 1079, 1113, 1148, 1171, 1244, 1270, 1304, 1329, 1350, 1358, 1406, 1427, 1449, 1463, 1479, 1494, 1496, 1573, 1625, 1636, 1769, 3055, 3069, 3129, 3172, 3174, 3191, 3202, 3211, 3255, 3516
Zero-point energy: 114.1 kcal/mol
Entropy at 298.15 K (vibrations below 60 cm^-1 counted as 60): 490.4 J/(mol K)
Rotational constants (GHz): 0.854, 0.541, 0.357

24
CC(=O)Nc1cccnc1S(C)(=O)=O
O 2.924 0.539 -1.567
C 2.258 -0.462 -1.394
H 3.442 -1.709 -2.636
C 0.050 2.932 0.290
C 0.393 0.597 -0.147
C -1.058 2.605 1.063
H -3.263 -0.366 2.043
H -3.446 -0.723 0.294
C -0.732 0.384 0.668
S -1.302 -1.252 1.100
O -0.765 -1.599 2.379
C 0.783 1.931 -0.323
N 1.050 -0.478 -0.735
N -1.438 1.344 1.252
C -3.046 -1.065 1.244
C 2.696 -1.828 -1.858
H 0.570 -1.366 -0.665
H -3.405 -2.065 1.478
H -1.653 3.366 1.548
H 1.647 2.151 -0.927
H 0.336 3.966 0.165
H 3.142 -2.361 -1.019
H 1.859 -2.417 -2.228
O -1.039 -2.123 -0.023

CC(=O)Nc1ncccc1-c1ccc(Cl)cc1, C13H11ClN2O:

Harmonic vibrations (cm^-1): 25, 42, 50, 76, 79, 138, 176, 200, 213, 240, 282, 314, 357, 381, 415, 432, 490, 500, 538, 558, 572, 577, 639, 651, 685, 706, 737, 782, 790, 808, 826, 847, 853, 955, 968, 972, 988, 991, 1019, 1030, 1040, 1065, 1098, 1120, 1122, 1131, 1198, 1218, 1259, 1293, 1320, 1327, 1334, 1347, 1417, 1419, 1441, 1459, 1481, 1493, 1525, 1535, 1607, 1627, 1639, 1650, 1756, 3071, 3150, 3176, 3179, 3185, 3186, 3187, 3213, 3214, 3218, 3589
Zero-point energy: 134.7 kcal/mol
Entropy at 298.15 K (vibrations below 60 cm^-1 counted as 60): 514.4 J/(mol K)
Rotational constants (GHz): 0.707, 0.239, 0.186

28
CC(=O)Nc1ncccc1-c1ccc(Cl)cc1
C -0.613 -0.392 -0.658
H 3.196 -2.677 -2.007
C -1.562 1.666 3.215
C 2.944 0.656 -1.436
C 1.405 -1.659 -1.379
H -4.280 -0.247 0.381
C -3.249 -0.309 0.059
C 0.819 -0.440 -1.031
H -1.268 -1.290 -2.478
H 3.551 1.549 -1.463
C 3.502 -0.570 -1.771
C -0.218 1.245 2.703
Cl 5.170 -0.654 -2.217
C -1.577 -0.891 -1.521
C -2.923 -0.853 -1.169
C 2.742 -1.732 -1.749
H 0.848 0.381 1.260
H 1.167 1.671 -0.815
C 1.606 0.715 -1.068
O 0.812 1.485 3.300
H 0.811 -2.562 -1.344
H -2.117 2.214 2.458
H -2.159 0.793 3.464
H -3.690 -1.226 -1.830
N -2.346 0.160 0.926
C -1.065 0.120 0.582
H -1.392 2.278 4.094
N -0.115 0.566 1.495